# Bonds broken and formed (computed, gas phase, 298.15 K, bond dissociation enthalpies in kJ/mol, ±2 kJ/mol)

Nc1cc(C=O)n[nH]1 + chloromethane (CCl) -> Cc1cc(N)[nH]n1 + O=CCl
Broken: C-C in Nc1cc(C=O)n[nH]1 434.8, C-Cl in chloromethane (CCl) 349.7
Formed: C-C in Cc1cc(N)[nH]n1 454.7, C-Cl in O=CCl 347.1
ΔH = 784.5 - 801.8 = -17.3 kJ/mol

N#CC(C=O)CCF + methane (C) -> CCF + CC(C#N)C=O
Broken: C-C in N#CC(C=O)CCF 391.9, C-H in methane (C) 438.0
Formed: C-C in CCF 388.2, C-H in CC(C#N)C=O 432.6
ΔH = 829.9 - 820.8 = 9.1 kJ/mol